Calculated reaction enthalpies from bond strengths (isolated molecules, 298.15 K, bond dissociation enthalpies in kJ/mol, machine-learned potential, ±2 kJ/mol):

CCCC=CC(=O)CC1CC1 + hydrogen sulfide, S → O=C(C=CCS)CC1CC1 + ethane, CC
Broken: C-C in CCCC=CC(=O)CC1CC1 299.0, S-H in hydrogen sulfide, S 380.5
Formed: C-S in O=C(C=CCS)CC1CC1 240.3, C-H in ethane, CC 422.8
ΔH = 679.5 - 663.1 = 16.4 kJ/mol